Enthalpies of homolysis (calculated, gas phase, 298.15 K, machine-learned potential, ±2 kJ/mol)

CCc1nc(S)co1:

| bond | radicals formed | enthalpy of homolysis (kJ/mol) |
| --- | --- | --- |
| C-C | [CH3] (methyl radical) + [CH2]c1nc(S)co1 | 325 |
| C-C | [CH2]C (ethyl radical) + Sc1co[c]n1 | 470 |
| C-S | CCc1n[c]co1 + [SH] (sulfanyl radical) | 389 |
| C-H | [CH2]Cc1nc(S)co1 + [H] (hydrogen atom) | 429 |
| C-H | C[CH]c1nc(S)co1 + [H] (hydrogen atom) | 362 |
| S-H | CCc1nc([S])co1 + [H] (hydrogen atom) | 326 |
| C-H | CCc1nc(S)[c]o1 + [H] (hydrogen atom) | 510 |

CCc1nc(SC)co1:

| bond | radicals formed | enthalpy of homolysis (kJ/mol) |
| --- | --- | --- |
| C-C | [CH3] (methyl radical) + [CH2]c1nc(SC)co1 | 325 |
| C-C | [CH2]C (ethyl radical) + CSc1co[c]n1 | 469 |
| C-S | CCc1n[c]co1 + C[S] | 387 |
| C-S | CCc1nc([S])co1 + [CH3] (methyl radical) | 275 |
| C-H | [CH2]Cc1nc(SC)co1 + [H] (hydrogen atom) | 430 |
| C-H | C[CH]c1nc(SC)co1 + [H] (hydrogen atom) | 365 |
| C-H | [CH2]Sc1coc(CC)n1 + [H] (hydrogen atom) | 399 |
| C-H | CCc1nc(SC)[c]o1 + [H] (hydrogen atom) | 510 |

CCc1ncco1:

| bond | radicals formed | enthalpy of homolysis (kJ/mol) |
| --- | --- | --- |
| C-C | [CH3] (methyl radical) + [CH2]c1ncco1 | 327 |
| C-C | [CH2]C (ethyl radical) + [c]1ncco1 | 470 |
| C-H | [CH2]Cc1ncco1 + [H] (hydrogen atom) | 429 |
| C-H | C[CH]c1ncco1 + [H] (hydrogen atom) | 365 |
| C-H | CCc1n[c]co1 + [H] (hydrogen atom) | 496 |
| C-H | CCc1nc[c]o1 + [H] (hydrogen atom) | 506 |

CN(C)c1coc(-c2ccccc2)n1:

| bond | radicals formed | enthalpy of homolysis (kJ/mol) |
| --- | --- | --- |
| C-N | [CH3] (methyl radical) + C[N]c1coc(-c2ccccc2)n1 | 288 |
| C-N | C[N]C + [c]1coc(-c2ccccc2)n1 | 433 |
| C-C | CN(C)c1co[c]n1 + [c]1ccccc1 (phenyl radical) | 534 |
| C-H | [CH2]N(C)c1coc(-c2ccccc2)n1 + [H] (hydrogen atom) | 386 |
| C-H | CN(C)c1[c]oc(-c2ccccc2)n1 + [H] (hydrogen atom) | 468 |
| C-H | CN(C)c1coc(-c2[c]cccc2)n1 + [H] (hydrogen atom) | 476 |
| C-H | CN(C)c1coc(-c2c[c]ccc2)n1 + [H] (hydrogen atom) | 472 |
| C-H | CN(C)c1coc(-c2cc[c]cc2)n1 + [H] (hydrogen atom) | 472 |

CN(C)c1coc(Br)n1:

| bond | radicals formed | enthalpy of homolysis (kJ/mol) |
| --- | --- | --- |
| C-N | [CH3] (methyl radical) + C[N]c1coc(Br)n1 | 290 |
| C-N | C[N]C + Brc1n[c]co1 | 437 |
| C-Br | CN(C)c1co[c]n1 + [Br] (bromine atom) | 352 |
| C-H | [CH2]N(C)c1coc(Br)n1 + [H] (hydrogen atom) | 387 |
| C-H | CN(C)c1[c]oc(Br)n1 + [H] (hydrogen atom) | 470 |

CN(C)c1coc(C#N)n1:

| bond | radicals formed | enthalpy of homolysis (kJ/mol) |
| --- | --- | --- |
| C-N | [CH3] (methyl radical) + C[N]c1coc(C#N)n1 | 299 |
| C-N | C[N]C + N#Cc1n[c]co1 | 440 |
| C-C | CN(C)c1co[c]n1 + [C]#N | 560 |
| C-H | [CH2]N(C)c1coc(C#N)n1 + [H] (hydrogen atom) | 387 |
| C-H | CN(C)c1[c]oc(C#N)n1 + [H] (hydrogen atom) | 476 |